Computed positions (Å), molecules relaxed and distorted. Atoms in the order of the SMILES, hydrogens last

**C/N=C(\CNC(C)=O)c1ccc(OC)cc1**

Relaxed:
atom x y z
C1 3.410 -0.918 -2.240
N2 2.457 -1.218 -1.187
C3 1.337 -0.604 -1.117
C4 0.878 0.465 -2.091
N5 0.837 1.768 -1.456
C6 -0.295 2.520 -1.406
C7 -0.189 3.800 -0.618
O8 -1.335 2.178 -1.945
C9 0.425 -0.939 0.004
C10 0.887 -1.739 1.061
C11 0.061 -2.073 2.113
C12 -1.261 -1.614 2.142
O13 -1.994 -1.996 3.218
C14 -3.331 -1.538 3.278
C15 -1.737 -0.818 1.107
C16 -0.891 -0.486 0.047
H17 3.156 -1.467 -3.148
H18 4.391 -1.257 -1.917
H19 3.482 0.143 -2.491
H20 -0.131 0.260 -2.440
H21 1.524 0.491 -2.965
H22 1.639 2.076 -0.938
H23 0.835 4.052 -0.345
H24 -0.780 3.691 0.290
H25 -0.620 4.606 -1.204
H26 1.907 -2.092 1.030
H27 0.411 -2.689 2.929
H28 -3.745 -1.942 4.196
H29 -3.373 -0.448 3.306
H30 -3.910 -1.901 2.427
H31 -2.751 -0.451 1.102
H32 -1.293 0.136 -0.740

2.371 eV higher:
atom x y z
C1 3.392 -0.943 -2.248
N2 2.533 -1.231 -1.197
C3 1.358 -0.637 -1.175
C4 0.872 0.426 -2.082
N5 0.814 1.818 -1.481
C6 -0.242 2.495 -1.431
C7 -0.250 3.763 -0.578
O8 -1.326 2.188 -1.955
C9 0.457 -0.962 0.037
C10 0.842 -1.696 1.082
C11 0.033 -2.100 2.066
C12 -1.207 -1.611 2.086
O13 -2.018 -2.014 3.229
C14 -3.350 -1.536 3.298
C15 -1.748 -0.798 1.164
C16 -0.955 -0.456 0.001
H17 3.174 -1.509 -3.147
H18 4.344 -1.270 -1.947
H19 3.432 0.101 -2.476
H20 -0.183 0.311 -2.435
H21 1.485 0.451 -2.920
H22 1.644 2.068 -0.963
H23 0.809 4.071 -0.401
H24 -0.761 3.634 0.327
H25 -0.583 4.679 -1.177
H26 1.897 -2.085 1.031
H27 0.423 -2.684 2.915
H28 -3.704 -1.900 4.190
H29 -3.374 -0.376 3.356
H30 -3.979 -1.882 2.489
H31 -2.738 -0.470 1.056
H32 -1.286 0.124 -0.695

**FCCP**

Relaxed:
atom x y z
F1 -0.936 -2.061 -0.099
C2 -0.290 -0.922 0.370
C3 -0.174 0.098 -0.733
P4 0.656 1.670 -0.219
H5 0.692 -1.227 0.730
H6 -0.874 -0.536 1.205
H7 -1.165 0.355 -1.109
H8 0.390 -0.316 -1.568
H9 -0.059 1.861 0.986
H10 1.761 1.078 0.437

0.173 eV higher:
atom x y z
F1 -0.950 -2.044 -0.104
C2 -0.288 -0.901 0.370
C3 -0.153 0.068 -0.702
P4 0.676 1.681 -0.222
H5 0.671 -1.224 0.760
H6 -0.861 -0.596 1.241
H7 -1.192 0.377 -1.096
H8 0.388 -0.268 -1.547
H9 -0.044 1.871 0.972
H10 1.778 1.095 0.452

**C=C(C)C[C@H](C=O)CC**

Relaxed:
atom x y z
C1 0.104 2.385 -0.674
C2 0.829 1.373 -0.193
C3 1.760 1.553 0.971
C4 0.764 0.000 -0.801
C5 0.295 -1.072 0.181
C6 0.280 -2.437 -0.458
O7 0.628 -2.680 -1.588
C8 -1.075 -0.794 0.814
C9 -2.201 -0.667 -0.203
H10 -0.559 2.248 -1.517
H11 0.165 3.375 -0.242
H12 1.446 0.954 1.827
H13 2.770 1.229 0.710
H14 1.801 2.594 1.285
H15 0.108 0.008 -1.671
H16 1.753 -0.286 -1.169
H17 1.017 -1.157 1.003
H18 -0.091 -3.248 0.198
H19 -1.303 -1.599 1.516
H20 -1.007 0.123 1.402
H21 -2.269 -1.553 -0.837
H22 -3.159 -0.544 0.299
H23 -2.054 0.196 -0.850

0.400 eV higher:
atom x y z
C1 0.099 2.373 -0.677
C2 0.841 1.373 -0.181
C3 1.742 1.557 0.961
C4 0.745 -0.013 -0.771
C5 0.288 -1.083 0.128
C6 0.252 -2.434 -0.489
O7 0.593 -2.679 -1.577
C8 -1.070 -0.811 0.820
C9 -2.228 -0.666 -0.214
H10 -0.560 2.205 -1.526
H11 0.126 3.362 -0.233
H12 1.456 0.962 1.844
H13 2.776 1.220 0.716
H14 1.807 2.576 1.299
H15 0.100 0.017 -1.687
H16 1.771 -0.308 -1.179
H17 1.037 -1.171 1.012
H18 -0.101 -3.244 0.222
H19 -1.315 -1.586 1.546
H20 -0.993 0.156 1.376
H21 -2.254 -1.541 -0.791
H22 -3.146 -0.533 0.293
H23 -2.057 0.177 -0.843

**CC(=O)O/C=C/C=C/C=C/[SiH3]**

5.858 eV higher:
atom x y z
C1 -4.030 -1.324 -3.726
C2 -2.783 -0.696 -3.326
O3 -2.398 0.087 -3.972
O4 -2.278 -0.759 -2.164
C5 -1.294 -0.200 -1.651
C6 -0.799 -0.439 -0.422
C7 0.298 0.284 0.155
C8 0.878 0.153 1.326
C9 1.951 0.690 1.769
C10 2.395 0.553 3.222
Si11 4.143 1.330 3.722
H12 -4.741 -1.056 -2.896
H13 -3.748 -2.523 -3.473
H14 -4.269 -1.107 -4.733
H15 -0.894 0.459 -2.311
H16 -1.377 -1.333 0.380
H17 0.737 1.052 -0.488
H18 0.229 -0.539 2.130
H19 2.534 1.376 1.173
H20 1.986 -0.079 3.906
H21 4.566 2.300 2.639
H22 3.632 2.239 5.003
H23 5.159 0.439 4.245

Relaxed:
atom x y z
C1 -4.015 -1.471 -3.654
C2 -2.783 -0.675 -3.357
O3 -2.216 0.066 -4.109
O4 -2.375 -0.911 -2.077
C5 -1.251 -0.245 -1.644
C6 -0.817 -0.442 -0.396
C7 0.356 0.219 0.124
C8 0.821 0.041 1.377
C9 2.000 0.705 1.887
C10 2.486 0.542 3.134
Si11 3.997 1.415 3.747
H12 -4.800 -1.200 -2.952
H13 -3.805 -2.529 -3.523
H14 -4.335 -1.274 -4.670
H15 -0.789 0.409 -2.369
H16 -1.360 -1.123 0.249
H17 0.886 0.892 -0.542
H18 0.298 -0.631 2.049
H19 2.509 1.373 1.196
H20 1.946 -0.133 3.793
H21 4.527 2.262 2.659
H22 3.683 2.262 4.916
H23 5.034 0.448 4.163

**O=C1OCC[C@H]1OC(F)(F)F**

6.079 eV higher:
atom x y z
O1 2.011 0.705 -1.406
C2 0.858 0.791 -1.042
O3 -0.130 1.562 -1.520
C4 -1.300 1.670 -0.906
C5 -1.421 0.089 -0.350
C6 0.183 0.034 0.186
O7 0.549 -1.627 0.019
C8 1.356 -1.665 1.357
F9 0.442 -1.607 2.354
F10 2.379 -0.913 1.406
F11 1.870 -2.785 1.296
H12 -2.319 1.458 -1.664
H13 -1.513 2.267 -0.102
H14 -2.175 -0.082 0.665
H15 -1.602 -0.713 -0.987
H16 0.268 0.534 0.934

Relaxed:
atom x y z
O1 1.943 0.721 -1.384
C2 0.812 0.795 -1.018
O3 -0.107 1.620 -1.568
C4 -1.385 1.450 -0.924
C5 -1.324 0.083 -0.254
C6 0.143 0.009 0.110
O7 0.627 -1.324 0.149
C8 1.351 -1.645 1.236
F9 0.625 -1.555 2.360
F10 2.407 -0.854 1.403
F11 1.760 -2.888 1.102
H12 -2.148 1.527 -1.692
H13 -1.517 2.255 -0.202
H14 -1.992 -0.007 0.597
H15 -1.544 -0.707 -0.971
H16 0.348 0.522 1.051

**COC/C(=C/C(C)=O)C1CC1**

9.236 eV higher:
atom x y z
C1 2.715 0.490 0.307
O2 2.240 -0.875 0.484
C3 1.172 -0.488 1.432
C4 -0.041 -0.064 0.763
C5 -0.662 1.195 1.059
C6 -1.739 1.808 0.629
C7 -2.373 1.563 -0.684
O8 -1.881 3.099 1.127
C9 -0.722 -0.919 -0.264
C10 -0.310 -2.528 -0.540
C11 -0.002 -1.112 -1.575
H12 3.044 0.957 1.000
H13 1.994 1.181 -0.414
H14 3.533 0.140 -0.364
H15 0.908 -1.556 1.783
H16 1.430 0.144 2.164
H17 -0.136 1.711 1.908
H18 -3.242 0.784 -0.338
H19 -1.790 1.484 -1.501
H20 -3.000 2.396 -1.041
H21 -1.842 -0.903 -0.400
H22 0.811 -2.693 -0.184
H23 -0.798 -3.127 -0.736
H24 -0.434 -1.169 -2.703
H25 1.010 -0.644 -1.686

Relaxed:
atom x y z
C1 2.782 0.445 0.181
O2 2.214 -0.777 0.610
C3 1.096 -0.577 1.459
C4 -0.115 -0.070 0.713
C5 -0.595 1.139 1.063
C6 -1.719 1.936 0.517
C7 -2.461 1.532 -0.731
O8 -2.016 2.971 1.091
C9 -0.692 -0.960 -0.325
C10 -0.154 -2.344 -0.590
C11 0.055 -1.270 -1.609
H12 3.111 1.042 1.036
H13 2.075 1.036 -0.405
H14 3.641 0.194 -0.434
H15 0.882 -1.550 1.898
H16 1.353 0.121 2.262
H17 -0.101 1.665 1.871
H18 -3.149 0.716 -0.507
H19 -1.780 1.190 -1.510
H20 -3.036 2.387 -1.075
H21 -1.759 -0.873 -0.453
H22 0.720 -2.665 -0.046
H23 -0.880 -3.114 -0.797
H24 -0.526 -1.293 -2.518
H25 1.055 -0.879 -1.701

**Cc1ccc(CC(=O)CCO)cc1**

8.879 eV higher:
atom x y z
C1 0.102 4.067 1.372
C2 -0.205 2.635 0.797
C3 -0.687 1.687 1.927
C4 -1.141 0.460 1.375
C5 -1.093 -0.013 0.206
C6 -1.421 -1.270 -0.237
C7 -0.236 -2.040 -0.909
O8 -0.177 -2.064 -2.257
C9 0.863 -2.551 -0.010
C10 2.112 -2.798 -0.806
O11 1.721 -3.924 -1.841
C12 -0.714 1.055 -0.755
C13 -0.500 2.329 -0.393
H14 0.567 4.005 2.225
H15 0.695 4.525 0.616
H16 -0.814 4.819 1.382
H17 -0.549 1.929 2.821
H18 -1.139 -0.395 2.106
H19 -2.281 -1.309 -1.107
H20 -1.856 -1.772 0.474
H21 1.076 -1.563 0.580
H22 0.406 -3.261 0.340
H23 2.427 -2.097 -1.544
H24 2.813 -3.043 -0.379
H25 1.185 -3.514 -2.477
H26 -1.007 0.897 -1.862
H27 -0.194 3.166 -1.331

Relaxed:
atom x y z
C1 0.099 4.076 1.276
C2 -0.300 2.686 0.868
C3 -0.562 1.706 1.822
C4 -0.959 0.427 1.443
C5 -1.106 0.097 0.099
C6 -1.496 -1.297 -0.333
C7 -0.323 -1.955 -1.030
O8 -0.286 -2.051 -2.240
C9 0.803 -2.448 -0.154
C10 2.044 -2.812 -0.946
O11 1.822 -3.905 -1.813
C12 -0.840 1.075 -0.860
C13 -0.444 2.349 -0.479
H14 0.584 4.073 2.250
H15 0.785 4.515 0.554
H16 -0.774 4.726 1.342
H17 -0.454 1.941 2.872
H18 -1.156 -0.320 2.202
H19 -2.330 -1.269 -1.033
H20 -1.780 -1.885 0.541
H21 1.021 -1.679 0.593
H22 0.436 -3.323 0.392
H23 2.389 -1.936 -1.504
H24 2.840 -3.111 -0.267
H25 1.167 -3.603 -2.449
H26 -0.939 0.829 -1.911
H27 -0.239 3.094 -1.238